## Tautomeric equilibria, computed (isolated molecules, 298.15 K, ±0.016 eV)

| tautomer A | tautomer B | ΔH (A to B) (eV) | ΔG (A to B) (eV) |
| --- | --- | --- | --- |
| OCN=C(O)NCBr | O=C(NCO)NCBr | -0.628 | -0.645 |
| OCNC(O)=NCBr | O=C(NCO)NCBr | -0.564 | -0.589 |